Tautomeric equilibria, computed (gas phase, 298.15 K, ±0.5 kcal/mol):

tautomer A: tautomer B | ΔH (A to B) (kcal/mol) | ΔG (A to B) (kcal/mol)
N=C(O)COCC(F)(F)F: NC(=O)COCC(F)(F)F | -12.6 | -13.2
NC(O)=COCC(F)(F)F: NC(=O)COCC(F)(F)F | -23.9 | -24.3